# Calculated bonds broken and formed (isolated molecules, 298.15 K, bond dissociation enthalpies in kJ/mol, from a machine-learned potential, ±2 kJ/mol)

CC(C)C(O)C(=O)OCC(N)=O + O → CC(C)C(O)C(=O)O + NC(=O)CO
Broken: C-O in CC(C)C(O)C(=O)OCC(N)=O 415.5, O-H in O 496.4
Formed: C-O in CC(C)C(O)C(=O)O 462.5, O-H in NC(=O)CO 442.2
ΔH = 911.9 - 904.7 = 7.2 kJ/mol

CC(C)C(O)C(=O)OCO + S → CC(C)S + O=C(CO)OCO
Broken: C-C in CC(C)C(O)C(=O)OCO 312.1, S-H in S 380.5
Formed: C-S in CC(C)S 308.3, C-H in O=C(CO)OCO 352.5
ΔH = 692.6 - 660.8 = 31.8 kJ/mol

CC(C)COC(=O)C(C)O + C → CC + CC(C)COC(=O)CO
Broken: C-C in CC(C)COC(=O)C(C)O 320.5, C-H in C 438.0
Formed: C-C in CC 376.5, C-H in CC(C)COC(=O)CO 354.7
ΔH = 758.5 - 731.2 = 27.3 kJ/mol

CC(C)COC(=O)C(O)C(F)(F)F + CCl → C + CC(CCl)COC(=O)C(O)C(F)(F)F
Broken: H-C in CC(C)COC(=O)C(O)C(F)(F)F 425.8, C-Cl in CCl 349.7
Formed: H-C in C 438.0, C-Cl in CC(CCl)COC(=O)C(O)C(F)(F)F 355.8
ΔH = 775.5 - 793.8 = -18.3 kJ/mol